## Enthalpies of homolysis (computed, isolated molecules, 298.15 K, some bonds left out, from a machine-learned potential, ±0.02 eV)

### COCCC(CO)C(=O)O

{"bond": "C-O", "radicals_formed": "[CH3] + [O]CCC(CO)C(=O)O", "enthalpy_of_homolysis_ev": 3.615}
{"bond": "C-O", "radicals_formed": "C[O] + [CH2]CC(CO)C(=O)O", "enthalpy_of_homolysis_ev": 3.722}
{"bond": "C-C", "radicals_formed": "[CH2]OC + [CH2]C(CO)C(=O)O", "enthalpy_of_homolysis_ev": 3.758}
{"bond": "C-C", "radicals_formed": "[CH2]COC + O=C(O)[CH]CO", "enthalpy_of_homolysis_ev": 3.680}
{"bond": "C-C", "radicals_formed": "COCC[CH]C(=O)O + [CH2]O", "enthalpy_of_homolysis_ev": 3.502}
{"bond": "C-O", "radicals_formed": "[CH2]C(CCOC)C(=O)O + [OH]", "enthalpy_of_homolysis_ev": 4.139}
{"bond": "C-C", "radicals_formed": "COCC[CH]CO + O=[C]O", "enthalpy_of_homolysis_ev": 3.921}
{"bond": "C-O", "radicals_formed": "COCCC([C]=O)CO + [OH]", "enthalpy_of_homolysis_ev": 4.714}
{"bond": "C-H", "radicals_formed": "[CH2]OCCC(CO)C(=O)O + [H]", "enthalpy_of_homolysis_ev": 4.190}
{"bond": "C-H", "radicals_formed": "CO[CH]CC(CO)C(=O)O + [H]", "enthalpy_of_homolysis_ev": 4.102}
{"bond": "C-H", "radicals_formed": "COC[CH]C(CO)C(=O)O + [H]", "enthalpy_of_homolysis_ev": 4.222}
{"bond": "C-H", "radicals_formed": "COCC[C](CO)C(=O)O + [H]", "enthalpy_of_homolysis_ev": 3.875}
{"bond": "C-H", "radicals_formed": "COCCC([CH]O)C(=O)O + [H]", "enthalpy_of_homolysis_ev": 4.113}
{"bond": "O-H", "radicals_formed": "COCCC(C[O])C(=O)O + [H]", "enthalpy_of_homolysis_ev": 4.609}
{"bond": "O-H", "radicals_formed": "COCCC(CO)C([O])=O + [H]", "enthalpy_of_homolysis_ev": 4.802}

### C=Cc1nnn[nH]1

{"bond": "C-C", "radicals_formed": "[CH]=C + [c]1nnn[nH]1", "enthalpy_of_homolysis_ev": 5.462}
{"bond": "C-H", "radicals_formed": "[CH]=Cc1nnn[nH]1 + [H]", "enthalpy_of_homolysis_ev": 4.817}
{"bond": "N-H", "radicals_formed": "C=CC1=NN=N[N]1 + [H]", "enthalpy_of_homolysis_ev": 4.393}

### COc1cc(CO)nc(O)n1

{"bond": "C-O", "radicals_formed": "[CH3] + [O]c1cc(CO)nc(O)n1", "enthalpy_of_homolysis_ev": 3.427}
{"bond": "C-O", "radicals_formed": "C[O] + OCc1c[c]nc(O)n1", "enthalpy_of_homolysis_ev": 4.646}
{"bond": "C-C", "radicals_formed": "COc1c[c]nc(O)n1 + [CH2]O", "enthalpy_of_homolysis_ev": 4.277}
{"bond": "C-O", "radicals_formed": "[CH2]c1cc(OC)nc(O)n1 + [OH]", "enthalpy_of_homolysis_ev": 3.676}
{"bond": "C-O", "radicals_formed": "COc1cc(CO)n[c]n1 + [OH]", "enthalpy_of_homolysis_ev": 5.122}
{"bond": "C-H", "radicals_formed": "[CH2]Oc1cc(CO)nc(O)n1 + [H]", "enthalpy_of_homolysis_ev": 4.309}
{"bond": "C-H", "radicals_formed": "COc1[c]c(CO)nc(O)n1 + [H]", "enthalpy_of_homolysis_ev": 5.100}
{"bond": "C-H", "radicals_formed": "COc1cc([CH]O)nc(O)n1 + [H]", "enthalpy_of_homolysis_ev": 3.451}
{"bond": "O-H", "radicals_formed": "COc1cc(C[O])nc(O)n1 + [H]", "enthalpy_of_homolysis_ev": 4.588}
{"bond": "O-H", "radicals_formed": "COc1cc(CO)nc([O])n1 + [H]", "enthalpy_of_homolysis_ev": 4.371}

### CC(=O)Nc1ccc(C(C)=O)s1

{"bond": "C-C", "radicals_formed": "[CH3] + CC(=O)c1ccc(N[C]=O)s1", "enthalpy_of_homolysis_ev": 3.891}
{"bond": "C-N", "radicals_formed": "C[C]=O + CC(=O)c1ccc([NH])s1", "enthalpy_of_homolysis_ev": 3.263}
{"bond": "C-N", "radicals_formed": "CC([NH])=O + CC(=O)c1cc[c]s1", "enthalpy_of_homolysis_ev": 4.887}
{"bond": "C-C", "radicals_formed": "CC(=O)Nc1cc[c]s1 + C[C]=O", "enthalpy_of_homolysis_ev": 4.545}
{"bond": "C-C", "radicals_formed": "CC(=O)Nc1ccc([C]=O)s1 + [CH3]", "enthalpy_of_homolysis_ev": 3.659}
{"bond": "C-H", "radicals_formed": "[CH2]C(=O)Nc1ccc(C(C)=O)s1 + [H]", "enthalpy_of_homolysis_ev": 4.237}
{"bond": "N-H", "radicals_formed": "CC(=O)[N]c1ccc(C(C)=O)s1 + [H]", "enthalpy_of_homolysis_ev": 3.747}
{"bond": "C-H", "radicals_formed": "CC(=O)Nc1[c]cc(C(C)=O)s1 + [H]", "enthalpy_of_homolysis_ev": 5.031}
{"bond": "C-H", "radicals_formed": "CC(=O)Nc1c[c]c(C(C)=O)s1 + [H]", "enthalpy_of_homolysis_ev": 4.986}
{"bond": "C-H", "radicals_formed": "[CH2]C(=O)c1ccc(NC(C)=O)s1 + [H]", "enthalpy_of_homolysis_ev": 4.190}

### C=CCCPC#N

{"bond": "C-C", "radicals_formed": "[CH]=C + [CH2]CPC#N", "enthalpy_of_homolysis_ev": 4.315}
{"bond": "C-C", "radicals_formed": "[CH2]C=C + [CH2]PC#N", "enthalpy_of_homolysis_ev": 3.187}
{"bond": "C-P", "radicals_formed": "[CH2]CC=C + N#C[PH]", "enthalpy_of_homolysis_ev": 3.119}
{"bond": "C-P", "radicals_formed": "C=CCC[PH] + [C]#N", "enthalpy_of_homolysis_ev": 4.562}
{"bond": "C-H", "radicals_formed": "[CH]=CCCPC#N + [H]", "enthalpy_of_homolysis_ev": 4.847}
{"bond": "C-H", "radicals_formed": "C=[C]CCPC#N + [H]", "enthalpy_of_homolysis_ev": 4.683}
{"bond": "C-H", "radicals_formed": "C=C[CH]CPC#N + [H]", "enthalpy_of_homolysis_ev": 3.700}
{"bond": "C-H", "radicals_formed": "C=CC[CH]PC#N + [H]", "enthalpy_of_homolysis_ev": 4.280}
{"bond": "P-H", "radicals_formed": "C=CCC[P]C#N + [H]", "enthalpy_of_homolysis_ev": 3.423}

### CC(=O)OC=NC(=O)CC1CC1

{"bond": "C-C", "radicals_formed": "[CH3] + O=[C]OC=NC(=O)CC1CC1", "enthalpy_of_homolysis_ev": 4.123}
{"bond": "C-O", "radicals_formed": "C[C]=O + [O]C=NC(=O)CC1CC1", "enthalpy_of_homolysis_ev": 3.626}
{"bond": "C-O", "radicals_formed": "CC([O])=O + [CH]=NC(=O)CC1CC1", "enthalpy_of_homolysis_ev": 4.071}
{"bond": "C-N", "radicals_formed": "CC(=O)OC=[N] + O=[C]CC1CC1", "enthalpy_of_homolysis_ev": 3.583}
{"bond": "C-C", "radicals_formed": "CC(=O)OC=N[C]=O + [CH2]C1CC1", "enthalpy_of_homolysis_ev": 3.218}
{"bond": "C-C", "radicals_formed": "[CH2]C(=O)N=COC(C)=O + [CH]1CC1", "enthalpy_of_homolysis_ev": 4.045}
{"bond": "C-H", "radicals_formed": "[CH2]C(=O)OC=NC(=O)CC1CC1 + [H]", "enthalpy_of_homolysis_ev": 4.278}
{"bond": "C-H", "radicals_formed": "CC(=O)O[C]=NC(=O)CC1CC1 + [H]", "enthalpy_of_homolysis_ev": 4.509}
{"bond": "C-H", "radicals_formed": "CC(=O)OC=NC(=O)[CH]C1CC1 + [H]", "enthalpy_of_homolysis_ev": 3.820}
{"bond": "C-H", "radicals_formed": "CC(=O)OC=NC(=O)C[C]1CC1 + [H]", "enthalpy_of_homolysis_ev": 4.646}
{"bond": "C-H", "radicals_formed": "CC(=O)OC=NC(=O)CC1[CH]C1 + [H]", "enthalpy_of_homolysis_ev": 4.719}

### C#Cc1cccc(CCCc2ccccc2)c1

{"bond": "C-C", "radicals_formed": "[C]#C + [c]1cccc(CCCc2ccccc2)c1", "enthalpy_of_homolysis_ev": 6.064}
{"bond": "C-C", "radicals_formed": "C#Cc1c[c]ccc1 + [CH2]CCc1ccccc1", "enthalpy_of_homolysis_ev": 4.517}
{"bond": "C-C", "radicals_formed": "C#Cc1cccc([CH2])c1 + [CH2]Cc1ccccc1", "enthalpy_of_homolysis_ev": 3.429}
{"bond": "C-C", "radicals_formed": "C#Cc1cccc(C[CH2])c1 + [CH2]c1ccccc1", "enthalpy_of_homolysis_ev": 3.416}
{"bond": "C-C", "radicals_formed": "C#Cc1cccc(CC[CH2])c1 + [c]1ccccc1", "enthalpy_of_homolysis_ev": 4.498}
{"bond": "C-H", "radicals_formed": "[C]#Cc1cccc(CCCc2ccccc2)c1 + [H]", "enthalpy_of_homolysis_ev": 5.648}
{"bond": "C-H", "radicals_formed": "C#Cc1[c]ccc(CCCc2ccccc2)c1 + [H]", "enthalpy_of_homolysis_ev": 4.949}
{"bond": "C-H", "radicals_formed": "C#Cc1c[c]cc(CCCc2ccccc2)c1 + [H]", "enthalpy_of_homolysis_ev": 4.884}
{"bond": "C-H", "radicals_formed": "C#Cc1cc[c]c(CCCc2ccccc2)c1 + [H]", "enthalpy_of_homolysis_ev": 4.879}
{"bond": "C-H", "radicals_formed": "C#Cc1cccc([CH]CCc2ccccc2)c1 + [H]", "enthalpy_of_homolysis_ev": 3.812}
{"bond": "C-H", "radicals_formed": "C#Cc1cccc(C[CH]Cc2ccccc2)c1 + [H]", "enthalpy_of_homolysis_ev": 4.306}
{"bond": "C-H", "radicals_formed": "C#Cc1cccc(CC[CH]c2ccccc2)c1 + [H]", "enthalpy_of_homolysis_ev": 3.802}
{"bond": "C-H", "radicals_formed": "C#Cc1cccc(CCCc2[c]cccc2)c1 + [H]", "enthalpy_of_homolysis_ev": 4.858}
{"bond": "C-H", "radicals_formed": "C#Cc1cccc(CCCc2c[c]ccc2)c1 + [H]", "enthalpy_of_homolysis_ev": 4.879}
{"bond": "C-H", "radicals_formed": "C#Cc1cccc(CCCc2cc[c]cc2)c1 + [H]", "enthalpy_of_homolysis_ev": 4.893}
{"bond": "C-H", "radicals_formed": "C#Cc1[c]c(CCCc2ccccc2)ccc1 + [H]", "enthalpy_of_homolysis_ev": 4.925}

### C=C(C)CC(C#N)Cc1ccccc1

{"bond": "C-C", "radicals_formed": "C=[C]CC(C#N)Cc1ccccc1 + [CH3]", "enthalpy_of_homolysis_ev": 4.312}
{"bond": "C-C", "radicals_formed": "C=[C]C + [CH2]C(C#N)Cc1ccccc1", "enthalpy_of_homolysis_ev": 4.335}
{"bond": "C-C", "radicals_formed": "[CH2]C(=C)C + N#C[CH]Cc1ccccc1", "enthalpy_of_homolysis_ev": 3.010}
{"bond": "C-C", "radicals_formed": "C=C(C)C[CH]Cc1ccccc1 + [C]#N", "enthalpy_of_homolysis_ev": 5.181}
{"bond": "C-C", "radicals_formed": "C=C(C)C[CH]C#N + [CH2]c1ccccc1", "enthalpy_of_homolysis_ev": 3.040}
{"bond": "C-C", "radicals_formed": "[CH2]C(C#N)CC(=C)C + [c]1ccccc1", "enthalpy_of_homolysis_ev": 4.529}
{"bond": "C-H", "radicals_formed": "[CH]=C(C)CC(C#N)Cc1ccccc1 + [H]", "enthalpy_of_homolysis_ev": 4.830}
{"bond": "C-H", "radicals_formed": "[CH2]C(=C)CC(C#N)Cc1ccccc1 + [H]", "enthalpy_of_homolysis_ev": 3.838}
{"bond": "C-H", "radicals_formed": "C=C(C)[CH]C(C#N)Cc1ccccc1 + [H]", "enthalpy_of_homolysis_ev": 3.816}
{"bond": "C-H", "radicals_formed": "C=C(C)C[C](C#N)Cc1ccccc1 + [H]", "enthalpy_of_homolysis_ev": 3.878}
{"bond": "C-H", "radicals_formed": "C=C(C)CC(C#N)[CH]c1ccccc1 + [H]", "enthalpy_of_homolysis_ev": 3.922}
{"bond": "C-H", "radicals_formed": "C=C(C)CC(C#N)Cc1[c]cccc1 + [H]", "enthalpy_of_homolysis_ev": 4.872}
{"bond": "C-H", "radicals_formed": "C=C(C)CC(C#N)Cc1c[c]ccc1 + [H]", "enthalpy_of_homolysis_ev": 4.880}
{"bond": "C-H", "radicals_formed": "C=C(C)CC(C#N)Cc1cc[c]cc1 + [H]", "enthalpy_of_homolysis_ev": 4.894}